# Conformers (computed, gas phase, atoms numbered as in the SMILES, hydrogens last, from a machine-learned potential, ±0.1 kcal/mol)

## Cc1ccc([C@H]2CC[C@@H]2C(N)=O)cc1

conformer: shape, relative energy (kcal/mol)
- 1: C4-C5-C6-C7 -50°; C8-C9-C10-N11 -171°; C9-C10-N11-H26 171°, 0.00
- 2: C4-C5-C6-C7 174°; C8-C9-C10-N11 155°; C9-C10-N11-H26 169°, 0.62
- 3: C4-C5-C6-C7 12°; C8-C9-C10-N11 137°; C9-C10-N11-H26 0°, 0.68
- 4: C4-C5-C6-C7 -166°; C8-C9-C10-N11 73°; C9-C10-N11-H26 -7°, 1.03

## Cc1ccc([C@H]2CC[C@H]2C=O)cc1

- 1: C4-C5-C6-C7 150°; C8-C9-C10-O11 1°, 0.00
- 2: C4-C5-C6-C7 -153°; C8-C9-C10-O11 -129°, 0.79
- 3: C4-C5-C6-C7 -9°; C8-C9-C10-O11 -140°, 1.62

## Cc1ccc([C@H]2CC[C@@H]2C=O)cc1

- 1: C4-C5-C6-C7 130°; C8-C9-C10-O11 2°, 0.00
- 2: C4-C5-C6-C7 -51°; C8-C9-C10-O11 1°, 0.04
- 3: C4-C5-C6-C7 -47°; C8-C9-C10-O11 -163°, 2.25

## Cc1ccc([C@H]2CC[C@H]2CCO)cc1

- 1: C4-C5-C6-C7 -34°; C8-C9-C10-C11 -170°; C9-C10-C11-O12 -56°; C10-C11-O12-H30 -52°, 0.00
- 2: C4-C5-C6-C7 -18°; C8-C9-C10-C11 -67°; C9-C10-C11-O12 -63°; C10-C11-O12-H30 -179°, 0.46
- 3: C4-C5-C6-C7 -166°; C8-C9-C10-C11 -76°; C9-C10-C11-O12 -64°; C10-C11-O12-H30 178°, 0.49
- 4: C4-C5-C6-C7 11°; C8-C9-C10-C11 -78°; C9-C10-C11-O12 -63°; C10-C11-O12-H30 -63°, 0.51
- 5: C4-C5-C6-C7 -24°; C8-C9-C10-C11 -177°; C9-C10-C11-O12 178°; C10-C11-O12-H30 69°, 0.51

## Cc1ccc([C@H]2CC[C@@H]2CCO)cc1

- 1: C4-C5-C6-C7 123°; C8-C9-C10-C11 -178°; C9-C10-C11-O12 70°; C10-C11-O12-H30 -73°, 0.00
- 2: C4-C5-C6-C7 -62°; C8-C9-C10-C11 -173°; C9-C10-C11-O12 -64°; C10-C11-O12-H30 167°, 1.10
- 3: C4-C5-C6-C7 -109°; C8-C9-C10-C11 -176°; C9-C10-C11-O12 -63°; C10-C11-O12-H30 -64°, 1.51
- 4: C4-C5-C6-C7 -54°; C8-C9-C10-C11 68°; C9-C10-C11-O12 63°; C10-C11-O12-H30 -178°, 1.63
- 5: C4-C5-C6-C7 -52°; C8-C9-C10-C11 76°; C9-C10-C11-O12 -60°; C10-C11-O12-H30 -60°, 2.10

## Cc1ccc([C@H]2CC[C@H]2CCl)cc1

- 1: C4-C5-C6-C7 -168°; C8-C9-C10-Cl11 -71°, 0.00
- 2: C4-C5-C6-C7 164°; C8-C9-C10-Cl11 -179°, 0.04
- 3: C4-C5-C6-C7 -20°; C8-C9-C10-Cl11 -68°, 0.37
- 4: C4-C5-C6-C7 4°; C8-C9-C10-Cl11 43°, 1.60
- 5: C4-C5-C6-C7 168°; C8-C9-C10-Cl11 37°, 3.05